Bond lengths and angles of COCC[C@@](O)(OC)C(F)F (calculated, isolated molecules, atoms numbered as in the SMILES, hydrogens last)

{"bond": "C1-O2", "length_angstrom": 1.411}
{"bond": "O2-C3", "length_angstrom": 1.422}
{"bond": "C3-C4", "length_angstrom": 1.512}
{"bond": "C4-C5", "length_angstrom": 1.523}
{"bond": "C5-O6", "length_angstrom": 1.396}
{"bond": "C5-O7", "length_angstrom": 1.405}
{"bond": "O7-C8", "length_angstrom": 1.420}
{"bond": "C5-C9", "length_angstrom": 1.531}
{"bond": "C9-F10", "length_angstrom": 1.354}
{"bond": "C9-F11", "length_angstrom": 1.355}

{"angle": "C1-O2-C3", "value_degrees": 111.8}
{"angle": "O2-C3-C4", "value_degrees": 108.6}
{"angle": "C3-C4-C5", "value_degrees": 112.5}
{"angle": "C4-C5-O6", "value_degrees": 112.9}
{"angle": "C4-C5-O7", "value_degrees": 106.1}
{"angle": "C4-C5-C9", "value_degrees": 111.2}
{"angle": "O6-C5-O7", "value_degrees": 112.3}
{"angle": "O6-C5-C9", "value_degrees": 103.9}
{"angle": "O7-C5-C9", "value_degrees": 110.6}
{"angle": "C5-O7-C8", "value_degrees": 115.4}
{"angle": "C5-C9-F10", "value_degrees": 110.1}
{"angle": "C5-C9-F11", "value_degrees": 110.3}
{"angle": "F10-C9-F11", "value_degrees": 107.2}